Geometry and vibrations of COc1ccc(/C=C\C=C\C2CCC2)cc1, C15H18O, computed (isolated molecules, Å, at the energy minimum)

Harmonic vibrations (cm^-1): 28, 29, 49, 76, 89, 111, 147, 176, 198, 234, 256, 281, 309, 365, 379, 399, 426, 460, 502, 522, 554, 632, 642, 676, 721, 763, 782, 789, 803, 827, 838, 856, 871, 913, 938, 950, 961, 972, 982, 992, 1016, 1030, 1038, 1073, 1083, 1122, 1129, 1183, 1184, 1196, 1203, 1213, 1215, 1229, 1256, 1257, 1260, 1265, 1283, 1289, 1295, 1327, 1336, 1347, 1371, 1436, 1460, 1480, 1482, 1491, 1506, 1517, 1518, 1552, 1617, 1651, 1661, 1696, 3020, 3052, 3054, 3060, 3069, 3088, 3114, 3117, 3119, 3134, 3140, 3158, 3159, 3164, 3176, 3193, 3206, 3219
Zero-point energy: 766 kJ/mol
Entropy at 298.15 K (vibrations below 60 cm^-1 counted as 60): 523.5 J/(mol K)
Rotational constants (GHz): 0.988, 0.186, 0.164

34
COc1ccc(/C=C\C=C\C2CCC2)cc1 C15H18O
C -0.7138 0.7912 -2.1016
H -1.4610 -4.4209 -1.2528
H -4.2601 -4.6815 -0.3580
C -0.9056 -0.3425 -1.2160
H 4.3453 3.0786 -0.3786
C 3.3583 2.6989 -0.1577
C 0.2014 1.7725 -1.9778
H 3.4454 1.3532 3.5864
H -1.3652 -2.4595 0.2768
C 2.4310 2.4827 -1.1589
H 1.4610 1.7705 2.5021
C -3.3793 -4.1151 -0.0662
C -2.1431 -2.3954 -0.4863
H -2.8092 -3.6699 -2.1300
H -0.1636 1.4104 0.7166
C 3.0258 2.4306 1.1718
H 4.5786 2.6560 4.0076
H -4.3151 -2.1830 -0.4757
H -1.3604 0.8203 -2.9717
H -3.6785 -2.2339 1.1806
H 2.6991 2.6981 -2.1851
H -2.9129 -4.5980 0.7911
H -2.6531 -1.0441 -2.1368
C -3.5366 -2.5979 0.1655
C 1.7540 1.9585 1.4809
C -1.9224 -1.2093 -1.3478
C 1.1522 1.9781 -0.8780
C 3.6884 2.4072 3.4401
O 4.0002 2.6762 2.0877
C -2.3364 -3.7830 -1.1539
H 2.8547 3.0221 3.7837
H -0.1757 -0.5072 -0.4318
C 0.8322 1.7413 0.4577
H 0.2648 2.4948 -2.7840